**Isomers (calculated, isolated molecules, 298.15 K)**

C7H15N (±0.18 kcal/mol):

isomer	enthalpy above the lowest of these (kcal/mol)
CC[C@H]1N[C@@H]1C(C)C	0.0
CC[C@H]1N[C@H]1C(C)C	0.4

C8H10N2 (±0.5 kcal/mol):

isomer	enthalpy above the lowest of these (kcal/mol)
C=Cc1nccc(CC)n1	0.0
C=Cc1ccnc(CC)n1	0.1
C=Cc1ncc(CC)cn1	2.7
Cc1nccc(C2CC2)n1	4.9
C=Cc1ccc(CC)nn1	24.0
Cc1ccc(C2CC2)nn1	29.5

C10H15F3N4 (±0.7 kcal/mol):

isomer	enthalpy above the lowest of these (kcal/mol)
FC(F)(F)[C@]1(Nc2ncc[nH]2)CCCCCN1	0.0
C[C@]1(CC(F)(F)F)CN[C@H](Cc2cn[nH]n2)C1	14.9
CC[C@H](c1n[nH]nc1C(F)(F)F)[C@@H]1CCNC1	23.1

C10H11F4N7O3 (±0.3 kcal/mol):

isomer	enthalpy above the lowest of these (kcal/mol)
CNc1nc(F)n(/C(=N/OCO)[C@H](O)c2cc(C(F)(F)F)[nH]n2)n1	0.0
CNc1nc(F)n(/C(=N\OCO)[C@H](O)c2cc(C(F)(F)F)[nH]n2)n1	1.9

C10H14BN3O5S2 (±0.3 kcal/mol):

isomer	enthalpy above the lowest of these (kcal/mol)
COC(=O)[C@H]1CSCS[C@@]1(COc1nccnn1)B(O)O	0.0
COC(=O)[C@H]1CSCS[C@]1(COc1nccnn1)B(O)O	1.6

C5H8BrNO2 (±0.4 kcal/mol):

isomer	enthalpy above the lowest of these (kcal/mol)
NC(=O)[C@H](CBr)CC=O	0.0
O=[N+]([O-])[C@H]1CCC[C@@H]1Br	66.9

C3H8BrNOSi (±0.3 kcal/mol):

isomer	enthalpy above the lowest of these (kcal/mol)
CC(=O)NC[SiH2]Br	0.0
NC(=O)[C@H](Br)C[SiH3]	27.0
O=C(C[SiH3])NCBr	30.7
O=C(CBr)NC[SiH3]	36.3

C14H12O3 (±0.7 kcal/mol):

isomer	enthalpy above the lowest of these (kcal/mol)
O=C(O)COc1cccc(-c2ccccc2)c1	0.0
COc1cccc(OC(=O)c2ccccc2)c1	9.7
O=C(/C=C(\O)c1ccccc1)Cc1ccco1	18.6
O=C(CCC(=O)c1ccco1)c1ccccc1	18.8
O=C(Cc1ccccc1)C(=O)Cc1ccco1	26.0
O=C(OO)c1ccc(Cc2ccccc2)cc1	49.1